# Calculated enthalpies of isomers (isolated molecules, 298.15 K, ±1 kJ/mol)

## C10H10ClNO2

isomer: ΔH relative to the lowest isomer listed (kJ/mol)
- O=C(CCCl)/N=C\Oc1ccccc1: 9.5
- O=C(CCCl)/N=C/Oc1ccccc1: 0.0

## C12H21N

- CN(C1CC1)[C@@H]1CC[C@H]2CCC[C@@H]21: 46.1
- CN(C1CC1)[C@@H]1CC[C@@H]2CCC[C@H]21: 33.3
- CN(C1CC1)[C@@H]1CC[C@@H]2CCC[C@@H]21: 1.2
- CN(C1CC1)[C@@H]1CC[C@H]2CCC[C@H]21: 0.0

## C17H18N4

- CC(C)(C)c1cccc(/N=C\c2ccc3n[nH]nc3c2)c1: 19.0
- CC(C)(C)c1cccc(/N=C/c2ccc3n[nH]nc3c2)c1: 0.0